## Conformers of O=C[C@H](CCCl)c1cccs1, calculated (isolated molecules, atoms numbered as in the SMILES, hydrogens last, ±0.1 kcal/mol)

conformer	shape	relative energy (kcal/mol)
1	O1-C2-C3-C4 0°; C2-C3-C4-C5 179°; C3-C4-C5-Cl6 -62°; C2-C3-C7-C8 -120°	0.00
2	O1-C2-C3-C4 8°; C2-C3-C4-C5 67°; C3-C4-C5-Cl6 63°; C2-C3-C7-C8 56°	0.70
3	O1-C2-C3-C4 -108°; C2-C3-C4-C5 -179°; C3-C4-C5-Cl6 -63°; C2-C3-C7-C8 -114°	1.61
4	O1-C2-C3-C4 0°; C2-C3-C4-C5 177°; C3-C4-C5-Cl6 -179°; C2-C3-C7-C8 -111°	1.69
5	O1-C2-C3-C4 3°; C2-C3-C4-C5 68°; C3-C4-C5-Cl6 175°; C2-C3-C7-C8 -109°	2.16